# Bond strengths of Cc1csc(F)n1, computed (isolated molecules, 298.15 K, ±0.4 kcal/mol)

bond: radicals formed | bond dissociation enthalpy (kcal/mol)
C-F: Cc1cs[c]n1 + [F] | 123.0
C-H: Cc1[c]sc(F)n1 + [H] | 118.6
C-C: [CH3] + Fc1n[c]cs1 | 107.9
C-H: [CH2]c1csc(F)n1 + [H] | 90.1